# Bond strengths, computed (isolated molecules, 298.15 K, from a machine-learned potential, ±0.5 kcal/mol)

## C=CCOc1cn[nH]n1

| bond | radicals formed | bond dissociation enthalpy (kcal/mol) |
| --- | --- | --- |
| C-H | C=CCOc1[c]n[nH]n1 + hydrogen atom ([H]) | 120.9 |
| C-H | [CH]=CCOc1cn[nH]n1 + hydrogen atom ([H]) | 111.7 |
| C-H | C=[C]COc1cn[nH]n1 + hydrogen atom ([H]) | 109.6 |
| C-O | C=CC[O] + [c]1cn[nH]n1 | 108.7 |
| C-C | vinyl radical ([CH]=C) + [CH2]Oc1cn[nH]n1 | 99.1 |
| N-H | C=CCOC1=N[N]N=C1 + hydrogen atom ([H]) | 99.0 |
| C-H | C=C[CH]Oc1cn[nH]n1 + hydrogen atom ([H]) | 83.0 |
| C-O | allyl radical ([CH2]C=C) + [O]c1cn[nH]n1 | 53.2 |

## C=CCOc1nnns1

| bond | radicals formed | bond dissociation enthalpy (kcal/mol) |
| --- | --- | --- |
| C-H | [CH]=CCOc1nnns1 + hydrogen atom ([H]) | 111.5 |
| C-H | C=[C]COc1nnns1 + hydrogen atom ([H]) | 110.0 |
| C-O | C=CC[O] + [c]1nnns1 | 107.4 |
| C-C | vinyl radical ([CH]=C) + [CH2]Oc1nnns1 | 100.9 |
| C-H | C=C[CH]Oc1nnns1 + hydrogen atom ([H]) | 84.6 |
| C-O | allyl radical ([CH2]C=C) + [O]c1nnns1 | 57.3 |

## C=CCP(C)C1CCCCC1

| bond | radicals formed | bond dissociation enthalpy (kcal/mol) |
| --- | --- | --- |
| C-H | [CH]=CCP(C)C1CCCCC1 + hydrogen atom ([H]) | 111.1 |
| C-H | C=[C]CP(C)C1CCCCC1 + hydrogen atom ([H]) | 107.1 |
| C-H | C=CCP(C)C1[CH]CCCC1 + hydrogen atom ([H]) | 99.2 |
| C-H | C=CCP(C)C1CC[CH]CC1 + hydrogen atom ([H]) | 99.1 |
| C-H | C=CCP(C)C1C[CH]CCC1 + hydrogen atom ([H]) | 98.9 |
| C-H | [CH2]P(CC=C)C1CCCCC1 + hydrogen atom ([H]) | 96.5 |
| C-C | vinyl radical ([CH]=C) + [CH2]P(C)C1CCCCC1 | 96.0 |
| C-H | C=CCP(C)[C]1CCCCC1 + hydrogen atom ([H]) | 93.4 |
| C-H | C=C[CH]P(C)C1CCCCC1 + hydrogen atom ([H]) | 84.7 |
| C-P | C=CC[P]C1CCCCC1 + methyl radical ([CH3]) | 74.4 |
| C-P | C=CC[P]C + [CH]1CCCCC1 | 71.5 |
| C-P | allyl radical ([CH2]C=C) + C[P]C1CCCCC1 | 59.5 |